## Proton affinities (computed, isolated molecules, 298.15 K, ±2 kJ/mol)

### O=C(O)C1CCCC(Br)C1

ion formed: atom | proton affinity (kJ/mol)
OC(=[OH+])C1CCCC(Br)C1: O | 836.1

### O=C(O)C1CCCC(C(=O)O)C1

O=C(O)C1CCCC(C(O)=[OH+])C1: O | 845.1

### O=C(O)C1CCCC(Cc2ccccc2)C1

OC(=[OH+])C1CCCC(Cc2ccccc2)C1: O | 827.8

### O=C(O)C1CCCC(c2ccccc2)C1

OC(=[OH+])C1CCCC(c2ccccc2)C1: O | 835.6

### O=C(OO)C1CCCC([N+](=O)[O-])C1

O=[N+]([O-])C1CCCC(C(=[OH+])OO)C1: O | 794.8

### O=CC1CCCC(C(F)(F)F)C1

[OH+]=CC1CCCC(C(F)(F)F)C1: O | 782.3